Electron affinities of radicals, calculated (isolated molecules, 298.15 K, ±2 kJ/mol)

radical: anion | electron affinity (kJ/mol)
COC1CC(S)C(C(C)(C)C[N]O)C1: COC1CC(S)C(C(C)(C)C[N-]O)C1 | 78.4
COC1CC(S)C(C(C)(C)CN[O])C1: COC1CC(S)C(C(C)(C)CN[O-])C1 | 81.1
COC1CC([S])C(C(C)(C)CNO)C1: COC1CC([S-])C(C(C)(C)CNO)C1 | 241.5